Calculated positions (Å), a molecule relaxed and distorted. Atoms in the order of the SMILES, hydrogens last

C#CCCC(=C=O)[C@@H]1CO1:

19.4 kcal/mol higher:
{"atoms": ["C", "C", "C", "C", "C", "C", "O", "C", "C", "O", "H", "H", "H", "H", "H", "H", "H", "H"],
 "positions": [[-3.21, -0.776, 0.316], [-2.462, 0.084, -0.075], [-1.528, 1.12, -0.506], [-0.327, 1.247, 0.442], [0.53, 0.008, 0.475], [0.565, -0.771, 1.536], [0.606, -1.457, 2.473], [1.332, -0.382, -0.707], [2.643, -1.015, -0.579], [2.511, 0.63, -1.035], [-3.878, -1.529, 0.653], [-2.047, 2.079, -0.557], [-1.182, 0.898, -1.517], [-0.688, 1.476, 1.444], [0.291, 2.085, 0.118], [0.776, -0.562, -1.622], [2.995, -1.672, -1.363], [3.044, -1.196, 0.41]]}

Relaxed:
{"atoms": ["C", "C", "C", "C", "C", "C", "O", "C", "C", "O", "H", "H", "H", "H", "H", "H", "H", "H"],
 "positions": [[-3.21, -0.776, 0.316], [-2.462, 0.084, -0.075], [-1.528, 1.12, -0.506], [-0.327, 1.247, 0.442], [0.53, 0.008, 0.475], [0.565, -0.771, 1.536], [0.606, -1.457, 2.473], [1.332, -0.382, -0.707], [2.643, -1.015, -0.579], [2.539, 0.361, -0.942], [-3.878, -1.529, 0.653], [-2.047, 2.079, -0.557], [-1.182, 0.898, -1.517], [-0.688, 1.476, 1.444], [0.291, 2.085, 0.118], [0.776, -0.562, -1.622], [2.995, -1.672, -1.363], [3.044, -1.196, 0.41]]}